## Isomers, calculated (gas phase, 298.15 K)

### C19H28N2S (±1.3 kJ/mol)

isomer: enthalpy above the lowest of these (kJ/mol)
- c1ccc(N[C@@H]2CC[C@@]34CCCC[C@H]3CSC[C@H]4NC2)cc1: 0.0
- c1ccc(N[C@@H]2CC[C@@]34CCCC[C@@H]3CSC[C@@H]4NC2)cc1: 16.6
- c1ccc(N[C@@H]2CC[C@]34CCCC[C@@H]3CSC[C@H]4NC2)cc1: 19.9
- c1ccc(N[C@@H]2CC[C@@]34CCCC[C@H]3CSC[C@@H]4NC2)cc1: 25.5

### C7H13NO (±1.7 kJ/mol)

- C=CC(C)(C)CC(N)=O: 0.0
- C=CCC(C)(C)C(N)=O: 0.1
- NC[C@@H]1CCCCC1=O: 0.4
- CC(=O)[C@@H]1CC[C@@H](N)C1: 9.9
- C=CC[C@@H](C)NC(C)=O: 14.1
- CC(C)(C)CC(=N)C=O: 54.8
- NCC(=O)CC1CCC1: 102.9
- C/C=C/C(=O)CN(C)C: 120.5
- CN(C)/C=C(\O)C1CC1: 187.6
- C=CCN/C=C\COC: 205.8
- COCC1=C[C@@H](CN)C1: 226.9
- CN(C)[C@@H]1C[C@H]1[C@H]1CO1: 263.2

### C7H14O3S (±0.9 kJ/mol)

- CS(=O)(=O)[C@@H]1CC[C@H]1CCO: 0.0
- CS(=O)(=O)[C@@H]1CC[C@@H]1CCO: 12.0

### C17H16N4O (±4 kJ/mol)

- CC(=O)Nc1ccc2ncnc(CCc3ccncc3)c2c1: 0.0
- CN(c1ccccc1)c1c[nH]c(C(=O)Nc2ccccn2)c1: 65.1
- O=C(Nc1[nH]nc2ccccc12)[C@@H]1NCCc2ccccc21: 66.8
- c1cc2cc(OC[C@@H]3CCCc4ncnnc43)ccc2cn1: 178.3
- C=C(NN)n1cc2ccc(NC(=O)c3ccccc3)cc2c1: 201.3
- C=Cc1ccc(/N=N/C(=O)c2ncnc3c2CCCC3)cc1: 246.2